Enthalpies of isomers (calculated, isolated molecules, 298.15 K):

**C14H15N5O2S (±4 kJ/mol)**

isomer: enthalpy above the lowest of these (kJ/mol)
NCc1cc(NN)c2cccc(S(=O)(=O)c3c[nH]cn3)c2c1: 0
C#Cc1nc(OC(=O)[C@H]2CN[C@@H](C)SC2)nc(C#N)c1CN: 85
CCOCc1cc(CC)cc(NC(=O)C#Cc2nnsn2)n1: 110

**C16H20N3OPSi (±1.3 kJ/mol)**

C#CC[Si](C)(C)c1cnc2cc(P(C)C)cc(/C=N/O)c2n1: 0
C#CC[Si](C)(C)c1cnc2cc(P(C)C)cc(/C=N\O)c2n1: 8

**C9H11NO (±2 kJ/mol)**

C=C(C)c1ccc(C(C)=O)[nH]1: 0
C=C(C)c1ccc([C@H]2CO2)[nH]1: 145
C#CCc1ccc(CCO)[nH]1: 174
CC#Cc1ccc(COC)[nH]1: 193
C#CCc1ccc(COC)[nH]1: 221